Deprotonation enthalpies of CC(=O)OCF (calculated, isolated molecules, 298.15 K, machine-learned potential, ±0.4 kcal/mol)

| ion formed | atom | deprotonation enthalpy (kcal/mol) |
| --- | --- | --- |
| [CH2-]C(=O)OCF | C | 363.2 |